Geometry, calculated (gas phase, Å, at the energy minimum):

19
C5H6F3NO4
F 0.174 -1.869 2.311
N -0.254 0.215 0.385
C 0.410 3.499 -0.707
C -1.312 -1.895 -0.108
H 0.588 -1.202 -0.856
F 1.214 -3.041 0.829
H -1.115 0.427 0.862
H 0.271 3.388 -1.778
H -0.110 4.376 -0.341
H -2.014 -3.499 -0.747
C 0.852 -1.803 1.160
O -2.370 -1.458 0.253
F 1.954 -1.096 1.376
O -1.146 -3.078 -0.705
C 0.005 -1.151 0.064
H 1.471 3.561 -0.486
C 0.343 1.204 -0.343
O 1.218 1.030 -1.156
O -0.178 2.394 -0.012
SMILES: COC(=O)N[C@H](C(=O)O)C(F)(F)F

22
C6H10N4O2
C -1.895 -0.180 1.006
H 2.759 -2.120 -2.592
H -0.722 2.477 -0.882
C 1.535 -1.432 -0.803
C 2.526 -2.541 -0.765
H -2.179 2.390 0.118
H -0.755 2.041 2.179
H -2.436 -0.667 0.196
H 0.398 0.698 2.222
N 0.122 -0.033 -0.326
N 0.819 -1.007 0.228
C -0.845 0.775 0.455
N 1.279 -0.742 -1.930
C -1.471 1.806 -0.468
O 3.118 -2.751 -1.951
C -0.068 1.444 1.582
O 2.777 -3.182 0.211
H -2.001 1.332 -1.290
N 0.373 0.150 -1.611
H 0.704 2.100 1.182
H -1.431 -0.941 1.630
H -2.606 0.383 1.609
SMILES: CC(C)(C)n1nnc(C(=O)O)n1

36
C11H23NO
C 0.526 0.035 1.524
H -2.088 -0.162 2.426
H -2.741 0.892 1.185
H 3.359 1.360 -0.683
C -0.319 0.041 0.238
H 3.019 -0.924 -2.070
H -2.260 -2.805 0.875
H -0.654 1.065 0.040
H 3.219 0.645 -2.861
H -1.862 -1.453 -1.669
H 1.863 -0.394 -3.301
C 1.913 1.978 0.599
C -2.397 -0.854 -0.935
H -3.354 -1.355 -0.749
H -3.200 0.917 -0.997
H 1.132 1.458 -1.800
H 1.019 -1.360 -0.706
N 2.513 0.979 -0.282
H -0.821 -2.291 1.751
O -2.605 0.408 -1.550
C 1.638 0.573 -1.381
H 2.694 2.659 0.940
C -1.617 -0.796 0.385
H -0.077 -0.558 -1.829
H 0.517 2.078 2.217
H -3.479 -0.688 1.490
C -2.530 -0.151 1.432
C 1.234 1.355 1.817
H -0.703 -2.742 0.049
C 2.485 -0.062 -2.471
H 1.277 -0.752 1.440
H 1.977 1.181 2.598
H 1.186 2.586 0.044
H -0.082 -0.216 2.393
C 0.546 -0.403 -0.947
C -1.329 -2.241 0.788
SMILES: C[C@H]1C[C@@H](C(C)(C)CO)CCCN1

19
C8H8O3
C 0.521 3.222 -1.047
H 0.549 0.113 1.300
C -0.511 -2.878 0.474
C -0.072 -0.071 0.411
H 0.775 2.893 -2.054
H 1.327 -3.125 -0.577
H -0.673 -3.939 0.605
H -2.468 -2.375 1.321
C 0.723 2.070 -0.115
H -0.520 3.533 -1.049
C 0.766 -1.015 -0.445
O -0.273 1.158 -0.266
H -2.134 0.063 1.183
C -1.376 -0.636 0.860
H 1.169 4.041 -0.756
O 1.522 -0.591 -1.292
C 0.600 -2.446 -0.155
C -1.549 -1.962 0.933
O 1.622 1.943 0.669
SMILES: CC(=O)O[C@H]1C=CC=CC1=O

22
C9H8F3NO
F -1.549 3.540 -2.484
C -0.562 -0.697 -0.631
H 2.014 -3.665 2.614
F -2.415 1.783 -3.385
C -1.328 0.117 -1.457
C 2.239 -2.645 2.323
N 1.087 -0.847 1.192
H 2.234 -2.002 3.200
C -0.425 2.084 -0.410
H 3.235 -2.621 1.882
C 0.341 1.283 0.417
C -1.264 1.499 -1.353
H 0.998 1.739 1.147
C -2.130 2.364 -2.215
C 0.280 -0.111 0.315
O 0.631 -3.002 0.588
F -3.303 2.642 -1.626
H 1.637 -0.301 1.832
C 1.231 -2.211 1.286
H -0.608 -1.768 -0.715
H -0.366 3.159 -0.327
H -1.975 -0.338 -2.192
SMILES: CC(=O)Nc1ccc(C(F)(F)F)cc1

34
C11H20NOP
P -1.732 1.800 0.331
O 0.429 -1.477 -0.814
H 1.874 -0.816 1.541
C -0.455 0.461 0.407
H 2.250 0.111 -0.774
C 1.589 0.222 1.768
H 2.265 -3.330 -0.450
H -0.362 -1.414 1.618
C -1.782 -0.796 -1.423
H 1.159 1.377 -1.334
H 2.501 0.781 1.977
C 1.751 1.040 -0.487
C -0.724 -0.786 -0.440
H -3.403 -0.844 -3.008
C -0.902 3.045 -0.729
N 0.895 0.873 0.679
C 1.545 -3.519 -1.245
H 0.108 3.261 -0.380
H -0.517 -3.079 -1.707
H -0.296 2.720 2.081
H -1.720 1.891 2.760
H -1.901 3.495 2.048
H -0.870 2.698 -1.761
C -1.367 2.548 1.966
C 0.217 -2.882 -0.922
H 1.943 -3.115 -2.174
H 1.427 -4.596 -1.357
H 0.973 0.231 2.666
C -1.027 -0.796 1.032
H -1.491 3.962 -0.701
H -2.059 -0.770 1.352
H -0.186 -3.262 0.022
C -2.638 -0.832 -2.272
H 2.507 1.797 -0.271
SMILES: C#C[C@]1(OCC)C[C@]1(N(C)C)P(C)C